## Conformers (computed, isolated molecules, atoms numbered as in the SMILES, hydrogens last, from a machine-learned potential, ±0.1 kcal/mol)

### Cc1ccc([C@@H]2CC[C@@H](CC#N)CC2)cc1

conformer: shape | ΔE (kcal/mol)
- 1: C4-C5-C6-C7 -116°; C8-C9-C10-C11 -176°; C5 on C6 equatorial; C10 on C9 equatorial | 0.00
- 2: C4-C5-C6-C7 -123°; C8-C9-C10-C11 62°; C5 on C6 equatorial; C10 on C9 equatorial | 0.01
- 3: C4-C5-C6-C7 -115°; C8-C9-C10-C11 -173° | 7.09
- 4: C4-C5-C6-C7 -121°; C8-C9-C10-C11 179° | 7.21
- 5: C4-C5-C6-C7 -131°; C8-C9-C10-C11 61° | 7.22

### CC(=O)OC1=CCC[C@H]1Cl

- 1: C1-C2-O4-C5 176°; C2-O4-C5-C6 130° | 0.00
- 2: C1-C2-O4-C5 -175°; C2-O4-C5-C6 -7° | 0.41
- 3: C1-C2-O4-C5 -178°; C2-O4-C5-C6 -14° | 1.42
- 4: C1-C2-O4-C5 -8°; C2-O4-C5-C6 -63° | 5.13
- 5: C1-C2-O4-C5 2°; C2-O4-C5-C6 -83° | 5.98

### C[C@H](CBr)c1cc(N)c(CN)c([C@@H](CCO)NN)c1

- 1: C1-C2-C3-Br4 -64°; C1-C2-C5-C6 -151°; C6-C7-N8-H27 -16°; C7-C9-C10-N11 -65°; C9-C10-N11-H31 -178°; hydrogen bond N8-H···N11 2.17 Å; hydrogen bond N17-H···O16 2.15 Å | 0.00
- 2: C1-C2-C3-Br4 -64°; C1-C2-C5-C6 -151°; C6-C7-N8-H27 -145°; C7-C9-C10-N11 96°; C9-C10-N11-H31 -177°; hydrogen bond O16-H···N11 2.01 Å | 0.43
- 3: C1-C2-C3-Br4 171°; C1-C2-C5-C6 51°; C6-C7-N8-H27 -16°; C7-C9-C10-N11 -69°; C9-C10-N11-H31 -66°; hydrogen bond N8-H···N11 2.21 Å | 1.25
- 4: C1-C2-C3-Br4 65°; C1-C2-C5-C6 -123°; C6-C7-N8-H27 23°; C7-C9-C10-N11 83°; C9-C10-N11-H31 -39°; hydrogen bond N17-H···O16 2.14 Å | 2.73
- 5: C1-C2-C3-Br4 64°; C1-C2-C5-C6 -124°; C6-C7-N8-H27 -24°; C7-C9-C10-N11 -77°; C9-C10-N11-H31 -63° | 5.49

### NCc1cccc(/C=C/c2ccc(N)cc2)c1

- 1: H18-N1-C2-C3 -57°; N1-C2-C3-C4 -79°; C6-C7-C8-C9 -168°; C8-C9-C10-C11 -173°; C12-C13-N14-H29 26° | 0.00
- 2: H18-N1-C2-C3 59°; N1-C2-C3-C4 -83°; C6-C7-C8-C9 8°; C8-C9-C10-C11 -173°; C12-C13-N14-H29 -26° | 0.02
- 3: H18-N1-C2-C3 -58°; N1-C2-C3-C4 -92°; C6-C7-C8-C9 -12°; C8-C9-C10-C11 169°; C12-C13-N14-H29 -27° | 0.05
- 4: H18-N1-C2-C3 178°; N1-C2-C3-C4 140°; C6-C7-C8-C9 -6°; C8-C9-C10-C11 -6°; C12-C13-N14-H29 27° | 0.07
- 5: H18-N1-C2-C3 -68°; N1-C2-C3-C4 -137°; C6-C7-C8-C9 -169°; C8-C9-C10-C11 6°; C12-C13-N14-H29 27° | 0.63